Relaxed molecules, calculated positions (Å). Atoms in the order of the SMILES, hydrogens last

O=C([SiH3])/C=C\[C@@H](O)Oc1ccccc1

Double bonds: O1=C2, C4=C5
Aromatic bonds: C9:C10, C9:C14, C10:C11, C11:C12, C12:C13, C13:C14

Positions:
O1 -2.766 0.435 0.013
C2 -2.502 1.190 0.943
Si3 -2.893 3.057 0.727
C4 -1.870 0.719 2.198
C5 -0.948 -0.249 2.297
C6 -0.358 -1.041 1.153
O7 -1.291 -1.817 0.482
O8 0.279 -0.086 0.321
C9 1.200 -0.546 -0.583
C10 1.996 0.434 -1.173
C11 2.966 0.072 -2.095
C12 3.154 -1.267 -2.431
C13 2.353 -2.233 -1.842
C14 1.366 -1.886 -0.920
H15 -3.230 3.655 2.033
H16 -4.012 3.180 -0.218
H17 -1.676 3.694 0.195
H18 -2.151 1.262 3.094
H19 -0.549 -0.473 3.278
H20 0.395 -1.732 1.533
H21 -1.997 -1.212 0.198
H22 1.843 1.466 -0.893
H23 3.582 0.837 -2.547
H24 3.911 -1.548 -3.148
H25 2.478 -3.274 -2.105
H26 0.719 -2.643 -0.507

CC(=O)[C@@H]1CC(=O)N([N+](=O)[O-])C1

Double bonds: C2=O3, C6=O7, N9=O10

Positions:
C1 2.193 -0.658 -1.717
C2 1.190 -1.296 -0.794
O3 0.856 -2.453 -0.896
C4 0.593 -0.393 0.274
C5 -0.374 -1.092 1.216
C6 -1.382 -0.039 1.619
O7 -2.224 -0.107 2.462
N8 -1.136 1.064 0.753
N9 -2.072 2.083 0.554
O10 -2.780 2.376 1.485
O11 -2.051 2.593 -0.556
C12 -0.244 0.737 -0.349
H13 1.723 0.153 -2.275
H14 3.009 -0.222 -1.141
H15 2.579 -1.398 -2.410
H16 1.412 0.063 0.835
H17 -0.907 -1.887 0.693
H18 0.088 -1.527 2.097
H19 0.340 1.607 -0.633
H20 -0.810 0.394 -1.218

Nc1ccc(-c2ccc(C(F)(F)F)cc2)cc1

Aromatic bonds: C2:C3, C2:C17, C3:C4, C4:C5, C5:C16, C6:C7, C6:C15, C7:C8, C8:C9, C9:C14, C14:C15, C16:C17

Positions:
N1 -4.956 0.428 1.405
C2 -3.621 0.277 1.037
C3 -3.270 0.081 -0.301
C4 -1.937 -0.014 -0.672
C5 -0.911 0.091 0.270
C6 0.505 -0.015 -0.132
C7 1.486 0.773 0.475
C8 2.818 0.673 0.098
C9 3.188 -0.219 -0.900
C10 4.612 -0.303 -1.357
F11 5.466 0.171 -0.445
F12 4.814 0.401 -2.482
F13 4.976 -1.564 -1.627
C14 2.226 -1.013 -1.517
C15 0.899 -0.911 -1.132
C16 -1.272 0.294 1.604
C17 -2.602 0.384 1.986
H18 -5.615 0.004 0.775
H19 -5.156 0.195 2.363
H20 -4.046 0.013 -1.052
H21 -1.691 -0.148 -1.717
H22 1.201 1.487 1.236
H23 3.566 1.292 0.573
H24 2.518 -1.716 -2.283
H25 0.160 -1.551 -1.594
H26 -0.502 0.356 2.362
H27 -2.856 0.534 3.027